Geometry (calculated, gas phase, Å, at the energy minimum):

25
C10H9N5O
H 2.92 -2.34 0.54
C -0.14 1.48 -0.37
C -4.37 -1.30 0.38
C 3.62 1.22 -0.34
C -4.26 0.05 0.05
H 0.17 -0.46 0.10
C 4.41 -0.84 0.15
H -5.33 -1.76 0.52
H -2.89 1.66 -0.38
C 2.30 0.75 -0.22
C -1.90 -0.19 0.07
N -0.56 0.23 -0.06
O -0.83 2.44 -0.59
C -2.10 -1.53 0.40
H 3.81 2.26 -0.60
C 3.12 -1.31 0.28
N 2.05 -0.52 0.10
C -3.01 0.63 -0.12
H 1.50 2.58 -0.66
N 1.26 1.63 -0.43
N -3.30 -2.08 0.56
H -1.25 -2.18 0.55
N 4.66 0.44 -0.16
H 5.27 -1.49 0.30
H -5.16 0.64 -0.09
SMILES: O=C(Nc1cccnc1)Nc1cnccn1

45
C13H21BrN6O3S
C 1.02 1.22 -3.74
H 2.42 -1.22 -0.09
H 0.94 -3.93 0.28
C 0.29 0.13 -3.18
C -0.47 2.00 0.41
C 1.20 0.30 0.80
H 1.66 0.87 -0.00
C 2.62 -0.69 2.51
C 0.38 1.76 -4.82
O -1.31 -1.59 -1.70
H 3.64 -0.66 2.08
H -0.28 2.64 1.29
H -0.42 -2.11 0.50
C 0.44 -2.00 -0.16
H 2.55 1.46 2.10
H 2.28 -2.60 1.84
N -0.23 0.59 0.71
N -3.34 -0.72 2.13
N 1.79 -1.72 1.88
N 0.75 -0.55 -2.08
H -2.53 -0.56 0.32
H -3.80 -0.78 3.94
C 1.52 -1.19 0.54
N -0.85 -0.14 -3.82
H 1.75 -3.32 -1.01
H -0.49 -0.71 2.33
H 0.23 2.29 -0.37
C -1.86 2.29 -0.08
C -1.03 0.11 1.83
H 0.69 2.59 -5.43
H -2.61 1.99 0.65
O -3.00 -0.50 3.49
H -1.18 0.88 2.60
C -0.06 -1.30 -1.41
S -1.07 0.90 -5.08
O -2.05 1.62 -1.31
H 2.71 -0.86 3.58
N 0.85 -3.35 -0.54
H -1.95 3.38 -0.22
H -1.53 -1.15 -2.55
H -2.94 1.80 -1.62
H 1.13 0.82 2.92
Br 2.63 1.84 -3.04
C -2.36 -0.41 1.38
C 1.88 0.60 2.16
SMILES: N[C@H](/C(O)=N/c1nscc1Br)[C@@H]1NCC[C@@H]1N(C/C=N\O)CCO

25
C11H14
C -0.16 1.01 2.45
H -0.38 -2.50 -0.49
H -2.80 -1.80 0.04
C -1.49 1.19 -0.13
C -2.10 -1.19 -0.54
C 2.71 0.07 -1.00
C 0.55 1.05 1.32
C -0.01 0.91 -0.07
H 4.17 1.61 -1.80
H -2.26 -1.46 -1.59
H -0.58 -1.52 0.95
H 0.32 1.11 3.41
C 1.75 -0.90 -0.50
C 3.49 0.90 -1.43
C -0.66 -1.51 -0.14
H -1.24 0.89 2.44
H 1.90 -1.85 -1.01
H -3.46 0.56 -0.39
H 1.62 1.19 1.39
H 1.94 -1.08 0.56
H -1.79 2.22 0.03
H 0.11 -0.37 -1.77
C -2.42 0.26 -0.35
C 0.29 -0.46 -0.70
H 0.50 1.67 -0.68
SMILES: C#CC[C@H]1CCC=C[C@H]1C=C

14
C4H6N2OS
H 2.10 0.86 1.86
H 0.71 -1.97 -1.28
O 1.08 0.07 0.32
S -1.46 -1.73 -2.15
C 1.06 0.77 1.55
N 0.07 3.18 1.28
C -0.12 -0.43 -0.08
C 0.06 -1.11 -1.41
H -1.94 -0.74 0.18
H 0.49 0.22 2.30
H -1.95 -0.54 -2.51
H 0.57 -0.42 -2.09
N -1.15 -0.29 0.63
C 0.48 2.11 1.40
SMILES: N#CCOC(=N)CS

23
C7H12O2S2
C 1.54 3.01 -1.43
H -2.89 0.61 0.31
C 1.03 1.59 -1.30
C 1.47 -0.93 -0.36
H 0.81 1.21 -2.30
C -0.89 -0.07 -0.08
C 0.24 -0.89 0.55
H 0.62 -2.92 1.17
H 1.21 -1.31 -1.35
C -2.16 -0.07 0.76
H 1.82 3.49 -0.47
O 1.63 3.59 -2.48
H -0.99 -2.34 1.59
S -0.49 1.69 -0.32
H -0.61 -2.79 -0.08
C -0.22 -2.32 0.82
H 0.52 -0.42 1.49
O -1.93 0.26 2.12
H -1.13 -0.49 -1.06
H -1.54 1.14 2.15
H 2.22 -1.61 0.06
H -2.60 -1.07 0.76
S 2.35 0.63 -0.53
SMILES: C[C@H]1CS[C@H](C=O)S[C@@H]1CO

23
C7H12O2S2
C -0.72 0.59 -0.33
H 0.36 -2.55 -1.33
H -1.72 0.22 -0.09
H 1.37 0.92 -2.22
H 1.82 -0.55 3.20
H 0.08 2.48 -1.04
C 1.38 -0.01 -1.67
S 0.14 0.86 1.25
S 0.87 -2.05 0.89
H 2.03 0.10 -0.81
H -1.01 -1.10 2.07
O -1.84 2.76 -0.29
H -1.57 2.83 0.63
C 0.03 -0.82 1.92
C 0.75 -0.81 3.25
C -0.07 -1.82 -0.64
H -0.65 -0.47 -2.14
O 0.20 -1.06 4.29
C -0.02 -0.42 -1.25
H 1.82 -0.78 -2.32
H -1.10 -2.11 -0.45
C -0.89 1.96 -0.97
H -1.27 1.83 -1.98
SMILES: C[C@H]1CS[C@@H](C=O)S[C@H]1CO